Geometry (computed, isolated molecules, Å, at the energy minimum)

CC(C)(C)N1CN[C@@H](B(O)OC=O)C1, C8H17BN2O3

31
C8H17BN2O3
C -0.225 -1.419 2.838
C 0.323 -1.325 1.417
C 0.340 -2.724 0.808
C 1.753 -0.774 1.464
N -0.606 -0.497 0.626
C -0.738 0.903 1.013
N -1.616 1.480 0.005
C -1.205 0.792 -1.256
B -0.436 1.835 -2.154
O -0.392 3.128 -1.774
O 0.194 1.399 -3.306
C 0.844 2.263 -4.131
O 1.435 1.884 -5.094
C -0.347 -0.418 -0.810
H -0.205 -0.454 3.343
H -1.252 -1.782 2.822
H 0.382 -2.109 3.425
H 0.901 -3.400 1.453
H -0.677 -3.102 0.707
H 0.814 -2.730 -0.172
H 2.177 -0.662 0.467
H 2.392 -1.464 2.016
H 1.797 0.190 1.969
H -1.163 1.013 2.007
H 0.223 1.437 0.975
H -2.558 1.187 0.231
H -2.096 0.443 -1.778
H -0.893 3.170 -0.941
H 0.762 3.309 -3.822
H 0.714 -0.239 -1.034
H -0.642 -1.335 -1.314

Rotational constants (GHz): 1.302, 0.336, 0.299

CC(C)(C)N1CN[C@@H](C(=O)n2nnc(C=O)n2)[C@@H]1B(O)O, C10H17BN6O4

38
C10H17BN6O4
C 2.550 -0.534 0.528
C 2.212 0.852 -0.028
C 1.867 1.795 1.125
C 3.437 1.434 -0.731
N 1.083 0.863 -0.991
C 1.229 0.023 -2.186
N 0.569 -1.258 -1.945
C -0.591 -0.892 -1.157
C -0.884 -1.947 -0.139
O -0.192 -2.866 0.174
N -2.145 -1.743 0.557
N -2.913 -0.666 0.342
N -3.928 -0.788 1.138
C -3.738 -1.953 1.817
C -4.712 -2.431 2.826
O -4.573 -3.448 3.454
N -2.620 -2.570 1.473
C -0.243 0.480 -0.453
B -1.238 1.653 -0.830
O -1.478 2.725 -0.020
O -1.816 1.623 -2.059
H 1.687 -1.006 1.001
H 2.919 -1.197 -0.255
H 3.335 -0.453 1.281
H 1.563 2.766 0.734
H 2.743 1.935 1.757
H 1.074 1.402 1.763
H 3.799 0.791 -1.531
H 4.250 1.549 -0.015
H 3.198 2.409 -1.152
H 0.711 0.516 -3.009
H 2.267 -0.123 -2.461
H 1.163 -1.855 -1.380
H -1.463 -0.750 -1.795
H -5.580 -1.767 2.950
H -0.182 0.338 0.628
H -1.015 2.685 0.816
H -2.345 2.406 -2.229

Rotational constants (GHz): 0.542, 0.190, 0.173

CC(C)(C)N1CNC[C@@H](CC/C(Cc2nc(F)ns2)=N/O)C1, C14H24FN5OS

46
C14H24FN5OS
C 4.046 -0.389 0.741
C 2.875 -1.362 0.564
C 3.256 -2.724 1.147
C 2.613 -1.567 -0.928
N 1.626 -0.897 1.214
C 1.730 -0.694 2.659
N 0.439 -0.529 3.291
C -0.278 0.599 2.711
C -0.356 0.545 1.189
C -0.982 1.821 0.639
C -1.086 1.869 -0.890
C -1.772 0.668 -1.462
C -3.225 0.412 -1.150
C -4.111 0.876 -2.263
N -4.928 1.895 -2.138
C -5.567 2.042 -3.324
F -6.445 3.013 -3.428
N -5.337 1.263 -4.335
S -4.190 0.188 -3.834
N -1.081 -0.100 -2.213
O -1.866 -1.170 -2.694
C 1.039 0.299 0.620
H 4.923 -0.761 0.211
H 4.316 -0.275 1.791
H 3.808 0.595 0.337
H 3.590 -2.661 2.181
H 4.077 -3.147 0.570
H 2.406 -3.404 1.096
H 3.448 -2.110 -1.368
H 1.702 -2.147 -1.074
H 2.516 -0.627 -1.469
H 2.224 -1.549 3.110
H 2.316 0.207 2.896
H -0.096 -1.375 3.136
H 0.249 1.512 3.006
H -1.276 0.649 3.150
H -0.974 -0.316 0.907
H -1.974 1.946 1.081
H -0.395 2.683 0.967
H -1.646 2.761 -1.183
H -0.099 1.940 -1.342
H -3.518 0.964 -0.260
H -3.373 -0.653 -0.978
H -1.241 -1.656 -3.236
H 1.654 1.198 0.811
H 0.966 0.167 -0.456

Rotational constants (GHz): 0.596, 0.104, 0.095